Geometry, calculated (isolated molecules, Å, at the energy minimum)

43
C15H21ClN2O3S
H -1.8552 1.6179 0.1954
O 0.8747 -0.0721 2.8904
H -2.4305 0.2674 2.9069
C -3.1322 -2.1612 2.6629
H -2.4061 -0.0506 0.3511
C -1.8223 -1.6864 2.7041
C 0.8757 0.8614 -1.5912
H 2.4967 1.4401 1.2835
C 0.8333 1.0589 -0.0714
H -3.9715 -1.4846 2.7566
H -0.3317 -4.6806 2.3112
S -0.2934 0.5188 2.3272
C -1.6204 0.5822 -0.0640
C 3.1137 1.3864 -0.8359
C -0.4534 1.2009 -2.2365
Cl 1.2487 -0.8882 -1.9379
H 3.8078 0.6136 -1.1675
C -1.1217 -3.9475 2.4120
H -0.0505 -0.8390 0.4571
H 0.5531 2.1109 0.0621
N -2.3683 -4.4224 2.3690
H 1.7754 2.7394 -1.8778
H 0.2461 -2.3037 2.6367
H -1.4937 -0.6361 -1.8350
C 2.6895 1.5148 -3.3366
C 2.1041 1.6980 -1.9586
O -0.6179 1.8886 2.5673
H -2.5452 0.7572 -1.9936
N -1.6057 -0.3128 2.8840
H 2.4936 -0.1630 0.5791
H -0.6083 2.2752 -2.0955
C -0.7866 -2.6100 2.5821
C -1.5922 0.4210 -1.5846
O 1.7398 1.9634 -4.2962
H 3.7025 2.2687 -0.5921
H 2.0975 1.8066 -5.1711
H 2.9388 0.4631 -3.4950
H -4.3564 -3.9061 2.4711
C -0.2714 0.2254 0.5671
C -3.3450 -3.5216 2.5016
H 3.6112 2.1011 -3.4032
C 2.2875 0.8853 0.3727
H -0.4101 1.0196 -3.3075
SMILES: O=S(=O)(Nc1ccncc1)[C@H]1CCC[C@@]2(Cl)[C@H](CO)CC[C@H]12